# Calculated binding of pairs of molecules (isolated molecules, best geometry found, against the relaxed molecules far apart, machine-learned potential, ±0.1 kcal/mol)

pair: binding energy (kcal/mol) | closest contact
hydrogen sulfide (S) with [SiH4]: 1.2 | H···H 2.99 Å